## Computed geometry (gas phase, Å, at the energy minimum)

16
C5H7F2NO
C 0.107 -1.797 -0.318
C 0.154 -0.530 0.476
H -0.378 -1.326 2.416
H 0.031 1.528 0.744
H -0.369 -2.585 0.266
C -0.028 0.718 0.030
O -0.278 0.318 -2.325
F 1.575 -1.446 2.092
C -0.313 1.088 -1.382
H 1.122 -2.130 -0.536
H -0.858 2.725 -2.463
C 0.416 -0.749 1.939
F 0.556 0.410 2.626
H -0.414 -1.656 -1.257
N -0.613 2.406 -1.544
H -0.712 3.027 -0.765

Structure: C/C(=C\C(N)=O)C(F)F

17
C5H8N2O2
N 1.260 -0.883 -2.412
C 0.119 -0.498 -1.786
C -0.859 0.258 0.274
C -1.013 0.668 1.695
H -2.493 1.239 2.970
H -3.046 0.899 1.364
H 1.999 -1.263 0.241
N -2.296 0.983 2.021
O -0.113 0.733 2.515
O -0.949 -0.452 -2.369
C 1.620 -0.241 0.315
H 1.202 -1.122 -3.384
H 2.144 -0.914 -1.946
C 0.271 -0.137 -0.327
H 2.333 0.417 -0.186
H -1.747 0.274 -0.346
H 1.568 0.039 1.360

Structure: C/C(=C\C(N)=O)C(N)=O

25
C10H12N2O
N 2.043 1.185 -1.406
H 0.582 -2.715 1.661
C 1.220 -1.272 0.212
C 2.451 -0.821 -0.074
O 3.949 0.986 -0.211
H -1.284 2.428 1.493
C -2.331 1.158 0.112
H -3.086 -0.311 -1.261
H 3.298 -1.477 0.079
C 2.867 0.531 -0.542
C -1.236 1.525 0.899
H 1.087 0.899 -1.508
C -1.107 -0.801 -0.600
C -2.250 -0.015 -0.641
N -3.455 1.977 0.033
C 1.017 -2.692 0.661
H -4.302 1.503 -0.231
H -3.597 2.574 0.830
C -0.093 0.741 0.924
C -0.001 -0.432 0.170
H -1.069 -1.705 -1.193
H 1.954 -3.243 0.667
H 0.317 -3.206 -0.000
H 0.747 1.041 1.537
H 2.279 2.140 -1.609

Structure: C/C(=C/C(N)=O)c1ccc(N)cc1